# Reaction energies (calculated, isolated molecules, 298.15 K, machine-learned potential, ±2 kJ/mol)

reaction: type; reaction enthalpy (kJ/mol)
- C=C(C)CC=S + water, O -> CC(C)(O)CC=S: addition of water to the C=C bond; -56
- C=C(C)CC=S + bromine, BrBr -> CC(Br)(CBr)CC=S: addition of bromine to the C=C bond; -120